Calculated effects of one substituent (gas phase, 298.15 K, machine-learned potential, ±0.03 eV)

Bond dissociation enthalpy

{"substituent": "amino", "molecule": "NCOC(=O)c1cccc(Cc2ccccc2)c1", "product": "NCO[C]=O + [c]1cccc(Cc2ccccc2)c1", "bond_dissociation_enthalpy_ev": 4.608}
{"substituent": "methyl", "molecule": "CCOC(=O)c1cccc(Cc2ccccc2)c1", "product": "CCO[C]=O + [c]1cccc(Cc2ccccc2)c1", "bond_dissociation_enthalpy_ev": 4.658}
{"substituent": "H", "molecule": "COC(=O)c1cccc(Cc2ccccc2)c1", "product": "CO[C]=O + [c]1cccc(Cc2ccccc2)c1", "bond_dissociation_enthalpy_ev": 4.675}
{"substituent": "fluoro", "molecule": "O=C(OCF)c1cccc(Cc2ccccc2)c1", "product": "O=[C]OCF + [c]1cccc(Cc2ccccc2)c1", "bond_dissociation_enthalpy_ev": 4.679}
{"substituent": "mercapto", "molecule": "O=C(OCS)c1cccc(Cc2ccccc2)c1", "product": "O=[C]OCS + [c]1cccc(Cc2ccccc2)c1", "bond_dissociation_enthalpy_ev": 4.710}
{"substituent": "chloro", "molecule": "O=C(OCCl)c1cccc(Cc2ccccc2)c1", "product": "O=[C]OCCl + [c]1cccc(Cc2ccccc2)c1", "bond_dissociation_enthalpy_ev": 4.713}
{"substituent": "hydroxy", "molecule": "O=C(OCO)c1cccc(Cc2ccccc2)c1", "product": "O=[C]OCO + [c]1cccc(Cc2ccccc2)c1", "bond_dissociation_enthalpy_ev": 4.719}
{"substituent": "bromo", "molecule": "O=C(OCBr)c1cccc(Cc2ccccc2)c1", "product": "O=[C]OCBr + [c]1cccc(Cc2ccccc2)c1", "bond_dissociation_enthalpy_ev": 4.726}

{"substituent": "2-thienyl", "molecule": "C#CCC(F)Cc1cccs1", "product": "C#CC[CH]F + [CH2]c1cccs1", "bond_dissociation_enthalpy_ev": 3.415}
{"substituent": "isopropenyl", "molecule": "C#CCC(F)CC(=C)C", "product": "C#CC[CH]F + [CH2]C(=C)C", "bond_dissociation_enthalpy_ev": 3.454}
{"substituent": "4-methylphenyl", "molecule": "C#CCC(F)Cc1ccc(C)cc1", "product": "C#CC[CH]F + [CH2]c1ccc(C)cc1", "bond_dissociation_enthalpy_ev": 3.529}
{"substituent": "amino", "molecule": "C#CCC(F)CN", "product": "C#CC[CH]F + [CH2]N", "bond_dissociation_enthalpy_ev": 3.747}
{"substituent": "cyclobutyl", "molecule": "C#CCC(F)CC1CCC1", "product": "C#CC[CH]F + [CH2]C1CCC1", "bond_dissociation_enthalpy_ev": 4.007}
{"substituent": "isopropyl", "molecule": "C#CCC(F)CC(C)C", "product": "C#CC[CH]F + [CH2]C(C)C", "bond_dissociation_enthalpy_ev": 4.029}
{"substituent": "H", "molecule": "C#CCC(C)F", "product": "C#CC[CH]F + [CH3]", "bond_dissociation_enthalpy_ev": 4.066}

Proton affinity

{"substituent": "methylsulfonyl", "molecule": "CC(=O)Nc1ncccc1S(C)(=O)=O", "product": "CC(=O)Nc1[nH+]cccc1S(C)(=O)=O", "proton_affinity_ev": 9.916}
{"substituent": "acetoxy", "molecule": "CC(=O)Nc1ncccc1OC(C)=O", "product": "CC(=O)Nc1[nH+]cccc1OC(C)=O", "proton_affinity_ev": 10.078}
{"substituent": "methylthio", "molecule": "CSc1cccnc1NC(C)=O", "product": "CSc1ccc[nH+]c1NC(C)=O", "proton_affinity_ev": 10.176}
{"substituent": "vinyl", "molecule": "C=Cc1cccnc1NC(C)=O", "product": "C=Cc1ccc[nH+]c1NC(C)=O", "proton_affinity_ev": 10.178}
{"substituent": "methyl", "molecule": "CC(=O)Nc1ncccc1C", "product": "CC(=O)Nc1[nH+]cccc1C", "proton_affinity_ev": 10.195}
{"substituent": "4-chlorophenyl", "molecule": "CC(=O)Nc1ncccc1-c1ccc(Cl)cc1", "product": "CC(=O)Nc1[nH+]cccc1-c1ccc(Cl)cc1", "proton_affinity_ev": 10.199}
{"substituent": "methoxy", "molecule": "COc1cccnc1NC(C)=O", "product": "COc1ccc[nH+]c1NC(C)=O", "proton_affinity_ev": 10.265}
{"substituent": "4-aminophenyl", "molecule": "CC(=O)Nc1ncccc1-c1ccc(N)cc1", "product": "CC(=O)Nc1[nH+]cccc1-c1ccc(N)cc1", "proton_affinity_ev": 10.473}